# Bonds broken and formed, computed (isolated molecules, 298.15 K, bond dissociation enthalpies in kJ/mol, machine-learned potential, ±2 kJ/mol)

O=C1CC(O)CCN1O + ClCl (chlorine) → O=C1CC(O)C(Cl)CN1O + Cl (hydrogen chloride); broken C-H in O=C1CC(O)CCN1O 427.9, Cl-Cl in ClCl (chlorine) 242.0; formed C-Cl in O=C1CC(O)C(Cl)CN1O 362.1, H-Cl in Cl (hydrogen chloride) 431.1; ΔH 669.9 - 793.2 = -123.3 kJ/mol

O=C1CC(S)CCN1F + N (ammonia) → NC1CCN(F)C(=O)C1 + S (hydrogen sulfide); broken C-S in O=C1CC(S)CCN1F 307.7, N-H in N (ammonia) 448.6; formed C-N in NC1CCN(F)C(=O)C1 364.2, S-H in S (hydrogen sulfide) 380.5; ΔH 756.3 - 744.7 = 11.6 kJ/mol